Torsional energies, computed (isolated molecules, the rest relaxed at each angle, atoms numbered as in the SMILES, hydrogens last, machine-learned potential, ±0.4 kJ/mol)

ClC[C@@H]1CCN=N1

| Cl1-C2-C3-C4 angle (degrees) | torsional energy (kJ/mol) |
| --- | --- |
| -165 | 8 |
| -150 | 11 |
| -135 | 15 |
| -120 | 15 |
| -105 | 12 |
| -90 | 6 |
| -75 | 2 |
| -60 | 1 |
| -45 | 5 |
| -30 | 12 |
| -15 | 18 |
| 0 | 19 |
| 15 | 15 |
| 30 | 9 |
| 45 | 0 |
| 60 | 1 |
| 75 | 7 |
| 90 | 17 |
| 105 | 27 |
| 120 | 32 |
| 135 | 30 |
| 150 | 22 |
| 165 | 13 |
| 180 | 8 |

COc1ccc([C@@H]2CCN=N2)cc1

| C1-O2-C3-C4 angle (degrees) | torsional energy (kJ/mol) |
| --- | --- |
| -165 | 1 |
| -150 | 5 |
| -135 | 9 |
| -120 | 12 |
| -105 | 12 |
| -90 | 13 |
| -75 | 12 |
| -60 | 11 |
| -45 | 9 |
| -30 | 4 |
| -15 | 1 |
| 0 | 0 |
| 15 | 1 |
| 30 | 5 |
| 45 | 9 |
| 60 | 12 |
| 75 | 13 |
| 90 | 13 |
| 105 | 13 |
| 120 | 12 |
| 135 | 10 |
| 150 | 6 |
| 165 | 2 |
| 180 | 0 |

O/C=C/c1ccc(Cl)cc1

| C2-C3-C4-C5 angle (degrees) | torsional energy (kJ/mol) |
| --- | --- |
| -165 | 0 |
| -150 | 0 |
| -135 | 2 |
| -120 | 6 |
| -105 | 10 |
| -90 | 12 |
| -75 | 10 |
| -60 | 6 |
| -45 | 2 |
| -30 | 0 |
| -15 | 0 |
| 0 | 0 |
| 15 | 0 |
| 30 | 0 |
| 45 | 2 |
| 60 | 6 |
| 75 | 10 |
| 90 | 12 |
| 105 | 10 |
| 120 | 6 |
| 135 | 2 |
| 150 | 0 |
| 165 | 0 |
| 180 | 0 |

CC#C[C@@H](Cl)CC

| C3-C4-C6-C7 angle (degrees) | torsional energy (kJ/mol) |
| --- | --- |
| -165 | 5 |
| -150 | 14 |
| -135 | 22 |
| -120 | 25 |
| -105 | 20 |
| -90 | 12 |
| -75 | 4 |
| -60 | 0 |
| -45 | 2 |
| -30 | 9 |
| -15 | 17 |
| 0 | 21 |
| 15 | 18 |
| 30 | 11 |
| 45 | 3 |
| 60 | 0 |
| 75 | 2 |
| 90 | 8 |
| 105 | 14 |
| 120 | 17 |
| 135 | 14 |
| 150 | 7 |
| 165 | 1 |
| 180 | 1 |